# Enthalpies of isomers, computed (gas phase, 298.15 K, machine-learned potential, ±0.2 kcal/mol)

## C6H11NO3

| isomer | ΔH relative to the lowest isomer listed (kcal/mol) |
| --- | --- |
| CO[C@H]1CC[C@@H]([N+](=O)[O-])C1 | 0.4 |
| CO[C@H]1CC[C@H]([N+](=O)[O-])C1 | 0.0 |

## C7H10O5

| isomer | ΔH relative to the lowest isomer listed (kcal/mol) |
| --- | --- |
| CC(=O)O/C=C/OCOC(C)=O | 0.6 |
| CC(=O)O/C=C\OCOC(C)=O | 0.0 |

## C11H11F

| isomer | ΔH relative to the lowest isomer listed (kcal/mol) |
| --- | --- |
| C=C/C=C/Cc1ccc(F)cc1 | 0.0 |
| C=C/C=C\Cc1ccc(F)cc1 | 1.3 |

## C9H14ClNO

| isomer | ΔH relative to the lowest isomer listed (kcal/mol) |
| --- | --- |
| N#C[C@H]1CC[C@H](CCO)[C@H](Cl)C1 | 0.0 |
| N#C[C@H]1CC[C@@H](CCO)[C@@H](Cl)C1 | 3.2 |
| N#C[C@H]1CC[C@H](CCO)[C@@H](Cl)C1 | 1.8 |